Heats of reaction (calculated, isolated molecules, 298.15 K, machine-learned potential, ±0.8 kcal/mol)

| reaction | heat of reaction (kcal/mol) |
| --- | --- |
| C=Cc1cc(Cl)oc1S(C)(=O)=O + C=CC=C (1,3-butadiene) ⇌ CS(=O)(=O)c1oc(Cl)cc1C1CC=CCC1 | -38.0 |
| C=Cc1cc(Cl)oc1S(C)(=O)=O + BrBr (bromine) ⇌ CS(=O)(=O)c1oc(Cl)cc1C(Br)CBr | -26.2 |
| C=Cc1cc(NC(C)=O)c(S(C)(=O)=O)o1 + ClCl (chlorine) ⇌ C=Cc1cc(NC(C)=O)c(S(=O)(=O)CCl)o1 + Cl (hydrogen chloride) | -23.4 |
| C=Cc1cc(NC(C)=O)c(S(C)(=O)=O)o1 + BrBr (bromine) ⇌ CC(=O)Nc1cc(C(Br)CBr)oc1S(C)(=O)=O | -24.2 |
| C=Cc1cc(OC(C)=O)c(C(N)=O)o1 + [H][H] (hydrogen) ⇌ CCc1cc(OC(C)=O)c(C(N)=O)o1 | -27.9 |
| C=Cc1cc(OC(C)=O)c(C(N)=O)o1 + ClCl (chlorine) ⇌ C=Cc1cc(OC(=O)CCl)c(C(N)=O)o1 + Cl (hydrogen chloride) | -23.0 |